Calculated conformers (gas phase, atoms numbered as in the SMILES, hydrogens last, ±0.004 eV):

CC(=O)CCSSCOC(C)=O

{"conformer": "1", "shape": "C1-C2-C4-C5 -159°; C2-C4-C5-S6 71°; C4-C5-S6-S7 62°; C5-S6-S7-C8 83°; S6-S7-C8-O9 -77°", "energy_above_the_lowest_ev": 0.000}
{"conformer": "2", "shape": "C1-C2-C4-C5 -180°; C2-C4-C5-S6 171°; C4-C5-S6-S7 62°; C5-S6-S7-C8 -92°; S6-S7-C8-O9 -57°", "energy_above_the_lowest_ev": 0.032}
{"conformer": "3", "shape": "C1-C2-C4-C5 179°; C2-C4-C5-S6 178°; C4-C5-S6-S7 -64°; C5-S6-S7-C8 -83°; S6-S7-C8-O9 74°", "energy_above_the_lowest_ev": 0.039}
{"conformer": "4", "shape": "C1-C2-C4-C5 -159°; C2-C4-C5-S6 71°; C4-C5-S6-S7 63°; C5-S6-S7-C8 89°; S6-S7-C8-O9 -124°", "energy_above_the_lowest_ev": 0.040}

CC(=O)CCSSCS

{"conformer": "1", "shape": "C1-C2-C4-C5 156°; C2-C4-C5-S6 -85°; C4-C5-S6-S7 43°; C5-S6-S7-C8 80°; S6-S7-C8-S9 -168°", "energy_above_the_lowest_ev": 0.000}
{"conformer": "2", "shape": "C1-C2-C4-C5 -161°; C2-C4-C5-S6 70°; C4-C5-S6-S7 72°; C5-S6-S7-C8 97°; S6-S7-C8-S9 -60°", "energy_above_the_lowest_ev": 0.089}
{"conformer": "3", "shape": "C1-C2-C4-C5 -161°; C2-C4-C5-S6 71°; C4-C5-S6-S7 68°; C5-S6-S7-C8 86°; S6-S7-C8-S9 176°", "energy_above_the_lowest_ev": 0.104}
{"conformer": "4", "shape": "C1-C2-C4-C5 -175°; C2-C4-C5-S6 -177°; C4-C5-S6-S7 66°; C5-S6-S7-C8 85°; S6-S7-C8-S9 176°", "energy_above_the_lowest_ev": 0.105}
{"conformer": "5", "shape": "C1-C2-C4-C5 -178°; C2-C4-C5-S6 -178°; C4-C5-S6-S7 67°; C5-S6-S7-C8 84°; S6-S7-C8-S9 64°", "energy_above_the_lowest_ev": 0.106}

CC(=O)CCSSC[Si](C)(C)C

{"conformer": "1", "shape": "C1-C2-C4-C5 -155°; C2-C4-C5-S6 88°; C4-C5-S6-S7 -48°; C5-S6-S7-C8 -77°; S6-S7-C8-Si9 180°", "energy_above_the_lowest_ev": 0.000}
{"conformer": "2", "shape": "C1-C2-C4-C5 -48°; C2-C4-C5-S6 -81°; C4-C5-S6-S7 64°; C5-S6-S7-C8 -98°; S6-S7-C8-Si9 178°", "energy_above_the_lowest_ev": 0.101}
{"conformer": "3", "shape": "C1-C2-C4-C5 -45°; C2-C4-C5-S6 -58°; C4-C5-S6-S7 -60°; C5-S6-S7-C8 96°; S6-S7-C8-Si9 -177°", "energy_above_the_lowest_ev": 0.103}
{"conformer": "4", "shape": "C1-C2-C4-C5 -176°; C2-C4-C5-S6 -177°; C4-C5-S6-S7 67°; C5-S6-S7-C8 83°; S6-S7-C8-Si9 -179°", "energy_above_the_lowest_ev": 0.103}
{"conformer": "5", "shape": "C1-C2-C4-C5 -158°; C2-C4-C5-S6 72°; C4-C5-S6-S7 67°; C5-S6-S7-C8 82°; S6-S7-C8-Si9 -177°", "energy_above_the_lowest_ev": 0.108}

CC(=O)CCSSCc1ccc(Cl)cc1

{"conformer": "1", "shape": "C1-C2-C4-C5 156°; C2-C4-C5-S6 -87°; C4-C5-S6-S7 44°; C5-S6-S7-C8 80°; S6-S7-C8-C9 -178°", "energy_above_the_lowest_ev": 0.000}
{"conformer": "2", "shape": "C1-C2-C4-C5 156°; C2-C4-C5-S6 -87°; C4-C5-S6-S7 44°; C5-S6-S7-C8 80°; S6-S7-C8-C9 52°", "energy_above_the_lowest_ev": 0.050}
{"conformer": "3", "shape": "C1-C2-C4-C5 175°; C2-C4-C5-S6 -180°; C4-C5-S6-S7 60°; C5-S6-S7-C8 88°; S6-S7-C8-C9 -60°", "energy_above_the_lowest_ev": 0.051}
{"conformer": "4", "shape": "C1-C2-C4-C5 -88°; C2-C4-C5-S6 -179°; C4-C5-S6-S7 -63°; C5-S6-S7-C8 -90°; S6-S7-C8-C9 62°", "energy_above_the_lowest_ev": 0.075}
{"conformer": "5", "shape": "C1-C2-C4-C5 -176°; C2-C4-C5-S6 178°; C4-C5-S6-S7 -172°; C5-S6-S7-C8 90°; S6-S7-C8-C9 -55°", "energy_above_the_lowest_ev": 0.083}